## Conformers, computed (isolated molecules, atoms numbered as in the SMILES, hydrogens last, from a machine-learned potential, ±0.1 kcal/mol)

### NCc1nnc(F)cc1C(F)F

conformer,shape,energy above the lowest (kcal/mol)
1,H13-N1-C2-C3 170°; N1-C2-C3-N4 118°; C8-C9-C10-F11 118°,0.00
2,H13-N1-C2-C3 -61°; N1-C2-C3-N4 -86°; C8-C9-C10-F11 117°,1.93
3,H13-N1-C2-C3 60°; N1-C2-C3-N4 13°; C8-C9-C10-F11 117°,2.32

### NCc1nnc(NS(=O)(=O)[C@@H]2NCC[C@H]3CCCC[C@@H]32)[nH]1

conformer,shape,energy above the lowest (kcal/mol)
1,H22-N1-C2-C3 -75°; N1-C2-C3-N4 147°; N5-C6-N7-S8 118°; C6-N7-S8-O9 -174°; N7-S8-C11-N12 -38°; S8 on C11 axial; C16 on C15 equatorial; C19 on C20 equatorial; C14 on C15 equatorial; C11 on C20 equatorial,0.00
2,H22-N1-C2-C3 59°; N1-C2-C3-N4 3°; N5-C6-N7-S8 120°; C6-N7-S8-O9 -175°; N7-S8-C11-N12 -37°; S8 on C11 axial; C16 on C15 equatorial; C19 on C20 equatorial; C14 on C15 equatorial; C11 on C20 equatorial,1.41
3,H22-N1-C2-C3 58°; N1-C2-C3-N4 2°; N5-C6-N7-S8 136°; C6-N7-S8-O9 167°; N7-S8-C11-N12 89°; S8 on C11 axial; C16 on C15 equatorial; C19 on C20 equatorial; C14 on C15 equatorial; C11 on C20 equatorial; hydrogen bond N21-H···O10 2.19 Å,2.90
4,H22-N1-C2-C3 58°; N1-C2-C3-N4 1°; N5-C6-N7-S8 140°; C6-N7-S8-O9 160°; N7-S8-C11-N12 -149°; S8 on C11 axial; C16 on C15 equatorial; C19 on C20 equatorial; C14 on C15 equatorial; C11 on C20 equatorial; hydrogen bond N21-H···O10 2.21 Å,3.38
5,H22-N1-C2-C3 -167°; N1-C2-C3-N4 -145°; N5-C6-N7-S8 118°; C6-N7-S8-O9 54°; N7-S8-C11-N12 -33°,7.16